Conformers of NC(=O)C/C=C\[N+](=O)[O-] (computed, gas phase, atoms numbered as in the SMILES, hydrogens last, machine-learned potential, ±0.1 kcal/mol):

conformer: shape, energy above the lowest (kcal/mol)
1: H10-N1-C2-O3 5°; N1-C2-C4-C5 86°; C2-C4-C5-C6 -101°; C5-C6-N7-O8 -157°; hydrogen bond N1-H···O9 2.12 Å, 0.00
2: H10-N1-C2-O3 1°; N1-C2-C4-C5 -178°; C2-C4-C5-C6 -180°; C5-C6-N7-O8 -1°, 0.49